Computed bond dissociation enthalpy by substituent (isolated molecules, 298.15 K, ±0.6 kcal/mol):

substituent,molecule,product,bond dissociation enthalpy (kcal/mol)
phenyl,c1ccc(-c2cccc(CC3CO3)c2)cc1,[c]1cccc(-c2ccccc2)c1 + [CH2]C1CO1,101.0
methylthio,CSc1cccc(CC2CO2)c1,CSc1c[c]ccc1 + [CH2]C1CO1,101.1
chloromethyl,ClCc1cccc(CC2CO2)c1,ClCc1c[c]ccc1 + [CH2]C1CO1,101.1
4-pyridyl,c1cc(CC2CO2)cc(-c2ccncc2)c1,[c]1cccc(-c2ccncc2)c1 + [CH2]C1CO1,101.3
methylsulfonyl,CS(=O)(=O)c1cccc(CC2CO2)c1,CS(=O)(=O)c1c[c]ccc1 + [CH2]C1CO1,101.6